Bond dissociation enthalpies, computed (gas phase, 298.15 K, ±2 kJ/mol):

**CSCNCF**

| bond | radicals formed | bond dissociation enthalpy (kJ/mol) |
| --- | --- | --- |
| C-S | [CH3] + FCNC[S] | 312.6 |
| C-S | C[S] + [CH2]NCF | 283.8 |
| C-N | [CH2]SC + [NH]CF | 329.7 |
| C-N | CSC[NH] + [CH2]F | 384.0 |
| C-F | [CH2]NCSC + [F] | 469.7 |
| C-H | [CH2]SCNCF + [H] | 396.2 |
| C-H | CS[CH]NCF + [H] | 381.9 |
| N-H | CSC[N]CF + [H] | 416.2 |
| C-H | CSCN[CH]F + [H] | 417.5 |

**C=CCC(C)CC(=O)OC**

| bond | radicals formed | bond dissociation enthalpy (kJ/mol) |
| --- | --- | --- |
| C-C | [CH]=C + [CH2]C(C)CC(=O)OC | 422.6 |
| C-C | [CH2]C=C + C[CH]CC(=O)OC | 311.0 |
| C-C | C=CC[CH]CC(=O)OC + [CH3] | 374.7 |
| C-C | C=CC[CH]C + [CH2]C(=O)OC | 358.1 |
| C-C | [CH2]C(C)CC=C + CO[C]=O | 395.4 |
| C-O | C=CCC(C)C[C]=O + C[O] | 419.6 |
| C-O | C=CCC(C)CC([O])=O + [CH3] | 365.3 |
| C-H | [CH]=CCC(C)CC(=O)OC + [H] | 464.9 |
| C-H | C=[C]CC(C)CC(=O)OC + [H] | 451.1 |
| C-H | C=C[CH]C(C)CC(=O)OC + [H] | 357.7 |
| C-H | C=CC[C](C)CC(=O)OC + [H] | 409.4 |
| C-H | [CH2]C(CC=C)CC(=O)OC + [H] | 426.6 |
| C-H | C=CCC(C)[CH]C(=O)OC + [H] | 395.6 |
| C-H | [CH2]OC(=O)CC(C)CC=C + [H] | 416.4 |

**CC(C)c1cc(C=O)no1**

| bond | radicals formed | bond dissociation enthalpy (kJ/mol) |
| --- | --- | --- |
| C-C | [CH3] + C[CH]c1cc(C=O)no1 | 319.8 |
| C-C | C[CH]C + O=Cc1c[c]on1 | 465.9 |
| C-C | CC(C)c1c[c]no1 + [CH]=O | 422.8 |
| C-H | [CH2]C(C)c1cc(C=O)no1 + [H] | 430.6 |
| C-H | C[C](C)c1cc(C=O)no1 + [H] | 353.4 |
| C-H | CC(C)c1[c]c(C=O)no1 + [H] | 513.3 |
| C-H | CC(C)c1cc([C]=O)no1 + [H] | 386.8 |